# Enthalpies of homolysis, calculated (gas phase, 298.15 K, ±2 kJ/mol)

## SCCCCCC1CC1

bond	radicals formed	enthalpy of homolysis (kJ/mol)
C-S	sulfanyl radical, [SH] + [CH2]CCCCC1CC1	312
C-C	[CH2]S + [CH2]CCCC1CC1	348
C-C	[CH2]CCCS + [CH2]C1CC1	360
S-H	[S]CCCCCC1CC1 + hydrogen atom, [H]	363
C-C	[CH2]CS + [CH2]CCC1CC1	368
C-C	[CH2]CCS + [CH2]CC1CC1	371
C-H	S[CH]CCCCC1CC1 + hydrogen atom, [H]	392
C-H	SCCCC[CH]C1CC1 + hydrogen atom, [H]	408
C-H	SC[CH]CCCC1CC1 + hydrogen atom, [H]	408
C-C	[CH2]CCCCS + [CH]1CC1	411
C-H	SCCC[CH]CC1CC1 + hydrogen atom, [H]	415
C-H	SCC[CH]CCC1CC1 + hydrogen atom, [H]	415
C-H	SCCCCC[C]1CC1 + hydrogen atom, [H]	444
C-H	SCCCCCC1[CH]C1 + hydrogen atom, [H]	455

## CC(C)(S)CC(F)(F)F

bond	radicals formed	enthalpy of homolysis (kJ/mol)
C-S	C[C](C)CC(F)(F)F + sulfanyl radical, [SH]	291
C-C	methyl radical, [CH3] + C[C](S)CC(F)(F)F	340
C-C	C[C](C)S + [CH2]C(F)(F)F	348
S-H	CC(C)([S])CC(F)(F)F + hydrogen atom, [H]	368
C-C	[CH2]C(C)(C)S + F[C](F)F	406
C-H	CC(C)(S)[CH]C(F)(F)F + hydrogen atom, [H]	414
C-H	[CH2]C(C)(S)CC(F)(F)F + hydrogen atom, [H]	423
C-F	CC(C)(S)C[C](F)F + fluorine atom, [F]	527

## C#CCOCOCC=C

bond	radicals formed	enthalpy of homolysis (kJ/mol)
C-O	C#CCOC[O] + allyl radical, [CH2]C=C	292
C-O	C#C[CH2] + C=CCOC[O]	299
C-H	C#CCOCO[CH]C=C + hydrogen atom, [H]	339
C-H	C#C[CH]OCOCC=C + hydrogen atom, [H]	360
C-O	C#CCO[CH2] + C=CC[O]	376
C-O	C#CC[O] + [CH2]OCC=C	377
C-C	C#CCOCO[CH2] + vinyl radical, [CH]=C	409
C-H	C#CCO[CH]OCC=C + hydrogen atom, [H]	411
C-H	C#CCOCOC[C]=C + hydrogen atom, [H]	457
C-H	[CH]=CCOCOCC#C + hydrogen atom, [H]	466
C-C	[C]#C + [CH2]OCOCC=C	503
C-H	[C]#CCOCOCC=C + hydrogen atom, [H]	557

## Fc1cocc1Br

bond	radicals formed	enthalpy of homolysis (kJ/mol)
C-Br	Fc1[c]coc1 + bromine atom, [Br]	361
C-H	Fc1co[c]c1Br + hydrogen atom, [H]	508
C-H	Fc1[c]occ1Br + hydrogen atom, [H]	510
C-F	fluorine atom, [F] + Brc1[c]coc1	531

## OB(O)c1cc[nH]c1

bond	radicals formed	enthalpy of homolysis (kJ/mol)
N-H	OB(O)C1=C[N]C=C1 + hydrogen atom, [H]	392
O-H	[O]B(O)c1cc[nH]c1 + hydrogen atom, [H]	472
C-H	OB(O)c1[c][nH]cc1 + hydrogen atom, [H]	491
C-H	OB(O)c1[c]c[nH]c1 + hydrogen atom, [H]	499
C-H	OB(O)c1c[c][nH]c1 + hydrogen atom, [H]	500
C-B	O[B]O + [c]1cc[nH]c1	521
B-O	hydroxyl radical, [OH] + O[B]c1cc[nH]c1	608

## CCCC=NCN

bond	radicals formed	enthalpy of homolysis (kJ/mol)
C-N	CCCC=[N] + [CH2]N	295
C-N	[CH2]N=CCCC + amino radical, [NH2]	323
C-C	ethyl radical, [CH2]C + [CH2]C=NCN	326
C-H	CCCC=N[CH]N + hydrogen atom, [H]	331
C-H	CC[CH]C=NCN + hydrogen atom, [H]	367
C-C	methyl radical, [CH3] + [CH2]CC=NCN	375
C-C	[CH2]CC + [CH]=NCN	376
C-H	CCC[C]=NCN + hydrogen atom, [H]	405
C-H	C[CH]CC=NCN + hydrogen atom, [H]	415
N-H	CCCC=NC[NH] + hydrogen atom, [H]	424
C-H	[CH2]CCC=NCN + hydrogen atom, [H]	424

## ONc1ccc(O)nc1

bond	radicals formed	enthalpy of homolysis (kJ/mol)
N-O	hydroxyl radical, [OH] + [NH]c1ccc(O)nc1	200
O-H	[O]Nc1ccc(O)nc1 + hydrogen atom, [H]	298
N-H	O[N]c1ccc(O)nc1 + hydrogen atom, [H]	303
C-N	[NH]O + Oc1cc[c]cn1	352
O-H	[O]c1ccc(NO)cn1 + hydrogen atom, [H]	378
C-H	ONc1[c]nc(O)cc1 + hydrogen atom, [H]	452
C-H	ONc1[c]cc(O)nc1 + hydrogen atom, [H]	474
C-O	ONc1cc[c]nc1 + hydroxyl radical, [OH]	479
C-H	ONc1c[c]c(O)nc1 + hydrogen atom, [H]	480

## NC=CB(O)O

bond	radicals formed	enthalpy of homolysis (kJ/mol)
N-H	[NH]C=CB(O)O + hydrogen atom, [H]	387
C-N	amino radical, [NH2] + [CH]=CB(O)O	441
C-H	N[C]=CB(O)O + hydrogen atom, [H]	450
C-H	NC=[C]B(O)O + hydrogen atom, [H]	464
O-H	NC=CB([O])O + hydrogen atom, [H]	484
C-B	[CH]=CN + O[B]O	514
B-O	NC=C[B]O + hydroxyl radical, [OH]	619